Conformers (calculated, gas phase, atoms numbered as in the SMILES, hydrogens last, ±0.004 eV)

**CC(=O)Nc1ccc2ccc(S(C)(=O)=O)cc2n1**

conformer	shape	relative energy (eV)
1	C1-C2-N4-C5 -177°; C2-N4-C5-C6 -1°; C10-C11-S12-C13 -85°	0.000
2	C1-C2-N4-C5 -179°; C2-N4-C5-C6 -2°; C10-C11-S12-C13 84°	0.000
3	C1-C2-N4-C5 -178°; C2-N4-C5-C6 0°; C10-C11-S12-C13 87°	0.001
4	C1-C2-N4-C5 179°; C2-N4-C5-C6 -3°; C10-C11-S12-C13 85°	0.002
5	C1-C2-N4-C5 -1°; C2-N4-C5-C6 -179°; C10-C11-S12-C13 86°	0.139

**CCc1c(F)cc(C)cc1C(=O)Oc1ccccn1**

conformer	shape	relative energy (eV)
1	C1-C2-C3-C4 88°; C9-C10-C11-O12 -160°; C10-C11-O13-C14 -176°; C11-O13-C14-C15 56°	0.000
2	C1-C2-C3-C4 -82°; C9-C10-C11-O12 -35°; C10-C11-O13-C14 172°; C11-O13-C14-C15 98°	0.019
3	C1-C2-C3-C4 101°; C9-C10-C11-O12 153°; C10-C11-O13-C14 177°; C11-O13-C14-C15 55°	0.020
4	C1-C2-C3-C4 108°; C9-C10-C11-O12 -30°; C10-C11-O13-C14 173°; C11-O13-C14-C15 105°	0.037
5	C1-C2-C3-C4 -106°; C9-C10-C11-O12 27°; C10-C11-O13-C14 179°; C11-O13-C14-C15 69°	0.061

**C1=C[C@@H]2C=C(Cc3ccccc3)[C@H](C1)C2**

conformer	shape	relative energy (eV)
1	C4-C5-C6-C7 -115°; C5-C6-C7-C8 71°	0.000
2	C4-C5-C6-C7 120°; C5-C6-C7-C8 110°	0.018
3	C4-C5-C6-C7 1°; C5-C6-C7-C8 -85°	0.020

**CC(=O)/C=C/[C@@H](O)CCO**

conformer	shape	relative energy (eV)
1	C1-C2-C4-C5 179°; C4-C5-C6-O7 -6°; C5-C6-O7-H17 166°; C5-C6-C8-C9 167°; C6-C8-C9-O10 60°; hydrogen bond O7-H···O10 1.95 Å	0.000
2	C1-C2-C4-C5 -4°; C4-C5-C6-O7 -6°; C5-C6-O7-H17 86°; C5-C6-C8-C9 -58°; C6-C8-C9-O10 -62°; hydrogen bond O7-H···O10 1.93 Å	0.021
3	C1-C2-C4-C5 -176°; C4-C5-C6-O7 0°; C5-C6-O7-H17 82°; C5-C6-C8-C9 -62°; C6-C8-C9-O10 -61°; hydrogen bond O7-H···O10 1.97 Å	0.030
4	C1-C2-C4-C5 0°; C4-C5-C6-O7 129°; C5-C6-O7-H17 163°; C5-C6-C8-C9 171°; C6-C8-C9-O10 62°; hydrogen bond O7-H···O10 1.94 Å	0.032
5	C1-C2-C4-C5 1°; C4-C5-C6-O7 131°; C5-C6-O7-H17 166°; C5-C6-C8-C9 176°; C6-C8-C9-O10 62°; hydrogen bond O7-H···O10 1.97 Å	0.046

**CC(=O)/C=C\[C@@H](O)CCO**

conformer	shape	relative energy (eV)
1	C1-C2-C4-C5 159°; C4-C5-C6-O7 70°; C5-C6-O7-H17 -69°; C5-C6-C8-C9 180°; C6-C8-C9-O10 74°; hydrogen bond O7-H···O3 1.92 Å; hydrogen bond O10-H···O7 1.98 Å	0.000
2	C1-C2-C4-C5 -159°; C4-C5-C6-O7 135°; C5-C6-O7-H17 -71°; C5-C6-C8-C9 68°; C6-C8-C9-O10 65°; hydrogen bond O10-H···O3 1.93 Å	0.049
3	C1-C2-C4-C5 -169°; C4-C5-C6-O7 158°; C5-C6-O7-H17 169°; C5-C6-C8-C9 166°; C6-C8-C9-O10 60°; hydrogen bond O7-H···O10 1.98 Å	0.052
4	C1-C2-C4-C5 -179°; C4-C5-C6-O7 -39°; C5-C6-O7-H17 54°; C5-C6-C8-C9 171°; C6-C8-C9-O10 68°; hydrogen bond O7-H···O3 1.74 Å; hydrogen bond O10-H···O7 1.99 Å	0.052
5	C1-C2-C4-C5 -167°; C4-C5-C6-O7 151°; C5-C6-O7-H17 -72°; C5-C6-C8-C9 -178°; C6-C8-C9-O10 75°; hydrogen bond O10-H···O7 2.01 Å	0.095

**NC/C=C\C=C/F**

conformer	shape	relative energy (eV)
1	H8-N1-C2-C3 63°; N1-C2-C3-C4 113°; C3-C4-C5-C6 180°	0.000
2	H8-N1-C2-C3 -54°; N1-C2-C3-C4 -65°; C3-C4-C5-C6 -176°	0.042
3	H8-N1-C2-C3 173°; N1-C2-C3-C4 121°; C3-C4-C5-C6 179°	0.059
4	H8-N1-C2-C3 174°; N1-C2-C3-C4 142°; C3-C4-C5-C6 45°	0.098
5	H8-N1-C2-C3 -69°; N1-C2-C3-C4 118°; C3-C4-C5-C6 -49°	0.100